Calculated heats of reaction (gas phase, 298.15 K, machine-learned potential, ±4 kJ/mol)

{"reaction": "Nc1nn(C#Cc2cncnc2CCO)nc1C=NO + [H][H] = Nc1nn(C#Cc2cncnc2CCO)nc1CNO", "type": "hydrogenation of the C=N bond", "heat_of_reaction_kj_per_mol": -49.5, "delta_g_kj_per_mol": -13.2}